## Bond lengths and angles of CC(=O)c1cc(Cl)cc(C(=O)Nc2nnn[nH]2)c1, computed (gas phase, atoms numbered as in the SMILES, hydrogens last)

| bond | length (Å) |
| --- | --- |
| C1-C2 | 1.504 |
| C2=O3 | 1.213 |
| C2-C4 | 1.501 |
| C4:C5 | 1.392 |
| C5:C6 | 1.391 |
| C6-Cl7 | 1.726 |
| C6:C8 | 1.384 |
| C8:C9 | 1.396 |
| C9-C10 | 1.492 |
| C10=O11 | 1.219 |
| C10-N12 | 1.368 |
| N12-C13 | 1.377 |
| C13:N14 | 1.311 |
| N14:N15 | 1.362 |
| N15:N16 | 1.286 |
| N16:N17 | 1.350 |
| C9:C18 | 1.389 |
| C18:C4 | 1.395 |
| N17:C13 | 1.335 |

| angle | value (degrees) |
| --- | --- |
| C1-C2-O3 | 121.7 |
| C1-C2-C4 | 118.6 |
| O3-C2-C4 | 119.7 |
| C2-C4-C5 | 122.2 |
| C2-C4-C18 | 118.0 |
| C5-C4-C18 | 119.9 |
| C4-C5-C6 | 119.4 |
| C5-C6-Cl7 | 119.3 |
| C5-C6-C8 | 121.2 |
| Cl7-C6-C8 | 119.6 |
| C6-C8-C9 | 119.1 |
| C8-C9-C10 | 116.5 |
| C8-C9-C18 | 120.2 |
| C10-C9-C18 | 123.2 |